Bond lengths and angles (computed, gas phase, atoms numbered as in the SMILES, hydrogens last):

CC(C)(C)[C@@H](N)c1ccccc1:

{"bond": "C1-C2", "length_angstrom": 1.526}
{"bond": "C2-C3", "length_angstrom": 1.530}
{"bond": "C2-C4", "length_angstrom": 1.527}
{"bond": "C2-C5", "length_angstrom": 1.552}
{"bond": "C5-N6", "length_angstrom": 1.466}
{"bond": "C5-C7", "length_angstrom": 1.511}
{"bond": "C7:C8", "length_angstrom": 1.396}
{"bond": "C8:C9", "length_angstrom": 1.390}
{"bond": "C9:C10", "length_angstrom": 1.391}
{"bond": "C10:C11", "length_angstrom": 1.390}
{"bond": "C11:C12", "length_angstrom": 1.391}
{"bond": "C12:C7", "length_angstrom": 1.395}

{"angle": "C1-C2-C3", "value_degrees": 109.1}
{"angle": "C1-C2-C4", "value_degrees": 109.4}
{"angle": "C1-C2-C5", "value_degrees": 111.9}
{"angle": "C3-C2-C4", "value_degrees": 108.4}
{"angle": "C3-C2-C5", "value_degrees": 108.5}
{"angle": "C4-C2-C5", "value_degrees": 109.3}
{"angle": "C2-C5-N6", "value_degrees": 110.2}
{"angle": "C2-C5-C7", "value_degrees": 113.6}
{"angle": "N6-C5-C7", "value_degrees": 108.9}
{"angle": "C5-C7-C8", "value_degrees": 121.3}
{"angle": "C5-C7-C12", "value_degrees": 120.2}
{"angle": "C8-C7-C12", "value_degrees": 118.5}
{"angle": "C7-C8-C9", "value_degrees": 120.6}
{"angle": "C8-C9-C10", "value_degrees": 120.3}

CC(C)(C)[C@@H](N)c1ccccc1C(=O)Nc1ccc(O)nn1:

{"bond": "C1-C2", "length_angstrom": 1.529}
{"bond": "C2-C3", "length_angstrom": 1.527}
{"bond": "C2-C4", "length_angstrom": 1.528}
{"bond": "C2-C5", "length_angstrom": 1.554}
{"bond": "C5-N6", "length_angstrom": 1.462}
{"bond": "C5-C7", "length_angstrom": 1.525}
{"bond": "C7:C8", "length_angstrom": 1.396}
{"bond": "C8:C9", "length_angstrom": 1.389}
{"bond": "C9:C10", "length_angstrom": 1.389}
{"bond": "C10:C11", "length_angstrom": 1.387}
{"bond": "C11:C12", "length_angstrom": 1.398}
{"bond": "C12-C13", "length_angstrom": 1.499}
{"bond": "C13=O14", "length_angstrom": 1.219}
{"bond": "C13-N15", "length_angstrom": 1.369}
{"bond": "N15-C16", "length_angstrom": 1.397}
{"bond": "C16:C17", "length_angstrom": 1.408}
{"bond": "C17:C18", "length_angstrom": 1.368}
{"bond": "C18:C19", "length_angstrom": 1.401}
{"bond": "C19-O20", "length_angstrom": 1.346}
{"bond": "C19:N21", "length_angstrom": 1.316}
{"bond": "N21:N22", "length_angstrom": 1.334}
{"bond": "C12:C7", "length_angstrom": 1.405}
{"bond": "N22:C16", "length_angstrom": 1.323}

{"angle": "C1-C2-C3", "value_degrees": 109.1}
{"angle": "C1-C2-C4", "value_degrees": 108.5}
{"angle": "C1-C2-C5", "value_degrees": 108.0}
{"angle": "C3-C2-C4", "value_degrees": 108.9}
{"angle": "C3-C2-C5", "value_degrees": 112.3}
{"angle": "C4-C2-C5", "value_degrees": 109.9}
{"angle": "C2-C5-N6", "value_degrees": 110.3}
{"angle": "C2-C5-C7", "value_degrees": 113.1}
{"angle": "N6-C5-C7", "value_degrees": 113.7}
{"angle": "C5-C7-C8", "value_degrees": 120.2}
{"angle": "C5-C7-C12", "value_degrees": 122.5}
{"angle": "C8-C7-C12", "value_degrees": 117.3}
{"angle": "C7-C8-C9", "value_degrees": 122.1}
{"angle": "C8-C9-C10", "value_degrees": 120.0}

CC(C)(C)[C@@H](N)n1ccc(OCC#N)n1:

{"bond": "C1-C2", "length_angstrom": 1.528}
{"bond": "C2-C3", "length_angstrom": 1.529}
{"bond": "C2-C4", "length_angstrom": 1.527}
{"bond": "C2-C5", "length_angstrom": 1.546}
{"bond": "C5-N6", "length_angstrom": 1.438}
{"bond": "C5-N7", "length_angstrom": 1.469}
{"bond": "N7:C8", "length_angstrom": 1.348}
{"bond": "C8:C9", "length_angstrom": 1.379}
{"bond": "C9:C10", "length_angstrom": 1.403}
{"bond": "C10-O11", "length_angstrom": 1.355}
{"bond": "O11-C12", "length_angstrom": 1.412}
{"bond": "C12-C13", "length_angstrom": 1.473}
{"bond": "C13#N14", "length_angstrom": 1.156}
{"bond": "C10:N15", "length_angstrom": 1.323}
{"bond": "N15:N7", "length_angstrom": 1.352}

{"angle": "C1-C2-C3", "value_degrees": 109.3}
{"angle": "C1-C2-C4", "value_degrees": 109.4}
{"angle": "C1-C2-C5", "value_degrees": 112.3}
{"angle": "C3-C2-C4", "value_degrees": 109.3}
{"angle": "C3-C2-C5", "value_degrees": 107.2}
{"angle": "C4-C2-C5", "value_degrees": 109.4}
{"angle": "C2-C5-N6", "value_degrees": 111.7}
{"angle": "C2-C5-N7", "value_degrees": 112.6}
{"angle": "N6-C5-N7", "value_degrees": 112.5}
{"angle": "C5-N7-C8", "value_degrees": 127.6}
{"angle": "C5-N7-N15", "value_degrees": 120.3}
{"angle": "C8-N7-N15", "value_degrees": 111.9}
{"angle": "N7-C8-C9", "value_degrees": 107.9}
{"angle": "C8-C9-C10", "value_degrees": 103.0}

CC(C)(C)[C@@H](Nc1ccncc1)c1ccccn1:

{"bond": "C1-C2", "length_angstrom": 1.527}
{"bond": "C2-C3", "length_angstrom": 1.527}
{"bond": "C2-C4", "length_angstrom": 1.526}
{"bond": "C2-C5", "length_angstrom": 1.556}
{"bond": "C5-N6", "length_angstrom": 1.451}
{"bond": "N6-C7", "length_angstrom": 1.373}
{"bond": "C7:C8", "length_angstrom": 1.399}
{"bond": "C8:C9", "length_angstrom": 1.389}
{"bond": "C9:N10", "length_angstrom": 1.334}
{"bond": "N10:C11", "length_angstrom": 1.340}
{"bond": "C11:C12", "length_angstrom": 1.381}
{"bond": "C5-C13", "length_angstrom": 1.517}
{"bond": "C13:C14", "length_angstrom": 1.394}
{"bond": "C14:C15", "length_angstrom": 1.386}
{"bond": "C15:C16", "length_angstrom": 1.389}
{"bond": "C16:C17", "length_angstrom": 1.388}
{"bond": "C17:N18", "length_angstrom": 1.335}
{"bond": "C12:C7", "length_angstrom": 1.403}
{"bond": "N18:C13", "length_angstrom": 1.337}

{"angle": "C1-C2-C3", "value_degrees": 108.8}
{"angle": "C1-C2-C4", "value_degrees": 109.3}
{"angle": "C1-C2-C5", "value_degrees": 107.9}
{"angle": "C3-C2-C4", "value_degrees": 109.6}
{"angle": "C3-C2-C5", "value_degrees": 110.3}
{"angle": "C4-C2-C5", "value_degrees": 110.9}
{"angle": "C2-C5-N6", "value_degrees": 111.6}
{"angle": "C2-C5-C13", "value_degrees": 113.2}
{"angle": "N6-C5-C13", "value_degrees": 108.9}
{"angle": "C5-N6-C7", "value_degrees": 123.6}
{"angle": "N6-C7-C8", "value_degrees": 124.0}
{"angle": "N6-C7-C12", "value_degrees": 119.6}
{"angle": "C8-C7-C12", "value_degrees": 116.4}
{"angle": "C7-C8-C9", "value_degrees": 119.0}

CC(C)(C)[C@@](O)([C@H](O)c1nc(C(=O)O)cs1)n1cnnn1:

{"bond": "C1-C2", "length_angstrom": 1.531}
{"bond": "C2-C3", "length_angstrom": 1.532}
{"bond": "C2-C4", "length_angstrom": 1.529}
{"bond": "C2-C5", "length_angstrom": 1.568}
{"bond": "C5-O6", "length_angstrom": 1.401}
{"bond": "C5-C7", "length_angstrom": 1.551}
{"bond": "C7-O8", "length_angstrom": 1.406}
{"bond": "C7-C9", "length_angstrom": 1.513}
{"bond": "C9:N10", "length_angstrom": 1.300}
{"bond": "N10:C11", "length_angstrom": 1.371}
{"bond": "C11-C12", "length_angstrom": 1.478}
{"bond": "C12=O13", "length_angstrom": 1.200}
{"bond": "C12-O14", "length_angstrom": 1.350}
{"bond": "C11:C15", "length_angstrom": 1.365}
{"bond": "C15:S16", "length_angstrom": 1.705}
{"bond": "C5-N17", "length_angstrom": 1.463}
{"bond": "N17:C18", "length_angstrom": 1.339}
{"bond": "C18:N19", "length_angstrom": 1.316}
{"bond": "N19:N20", "length_angstrom": 1.354}
{"bond": "N20:N21", "length_angstrom": 1.294}
{"bond": "S16:C9", "length_angstrom": 1.725}
{"bond": "N21:N17", "length_angstrom": 1.345}

{"angle": "C1-C2-C3", "value_degrees": 107.7}
{"angle": "C1-C2-C4", "value_degrees": 109.5}
{"angle": "C1-C2-C5", "value_degrees": 108.6}
{"angle": "C3-C2-C4", "value_degrees": 108.8}
{"angle": "C3-C2-C5", "value_degrees": 110.6}
{"angle": "C4-C2-C5", "value_degrees": 111.5}
{"angle": "C2-C5-O6", "value_degrees": 111.6}
{"angle": "C2-C5-C7", "value_degrees": 114.4}
{"angle": "C2-C5-N17", "value_degrees": 110.0}
{"angle": "O6-C5-C7", "value_degrees": 109.5}
{"angle": "O6-C5-N17", "value_degrees": 103.4}
{"angle": "C7-C5-N17", "value_degrees": 107.3}
{"angle": "C5-C7-O8", "value_degrees": 107.1}
{"angle": "C5-C7-C9", "value_degrees": 112.9}

CC(C)(C)[C@@](O)(CO)c1nc(NCCl)nc2c1S[C@@H](C#N)S2:

{"bond": "C1-C2", "length_angstrom": 1.532}
{"bond": "C2-C3", "length_angstrom": 1.531}
{"bond": "C2-C4", "length_angstrom": 1.530}
{"bond": "C2-C5", "length_angstrom": 1.562}
{"bond": "C5-O6", "length_angstrom": 1.417}
{"bond": "C5-C7", "length_angstrom": 1.525}
{"bond": "C7-O8", "length_angstrom": 1.425}
{"bond": "C5-C9", "length_angstrom": 1.527}
{"bond": "C9:N10", "length_angstrom": 1.341}
{"bond": "N10:C11", "length_angstrom": 1.324}
{"bond": "C11-N12", "length_angstrom": 1.376}
{"bond": "N12-C13", "length_angstrom": 1.408}
{"bond": "C13-Cl14", "length_angstrom": 1.823}
{"bond": "C11:N15", "length_angstrom": 1.340}
{"bond": "N15:C16", "length_angstrom": 1.318}
{"bond": "C16:C17", "length_angstrom": 1.404}
{"bond": "C17-S18", "length_angstrom": 1.758}
{"bond": "S18-C19", "length_angstrom": 1.828}
{"bond": "C19-C20", "length_angstrom": 1.463}
{"bond": "C20#N21", "length_angstrom": 1.157}
{"bond": "C19-S22", "length_angstrom": 1.812}
{"bond": "C17:C9", "length_angstrom": 1.392}
{"bond": "S22-C16", "length_angstrom": 1.751}

{"angle": "C1-C2-C3", "value_degrees": 108.2}
{"angle": "C1-C2-C4", "value_degrees": 108.5}
{"angle": "C1-C2-C5", "value_degrees": 109.5}
{"angle": "C3-C2-C4", "value_degrees": 109.1}
{"angle": "C3-C2-C5", "value_degrees": 109.5}
{"angle": "C4-C2-C5", "value_degrees": 112.0}
{"angle": "C2-C5-O6", "value_degrees": 106.9}
{"angle": "C2-C5-C7", "value_degrees": 112.8}
{"angle": "C2-C5-C9", "value_degrees": 111.5}
{"angle": "O6-C5-C7", "value_degrees": 108.5}
{"angle": "O6-C5-C9", "value_degrees": 108.7}
{"angle": "C7-C5-C9", "value_degrees": 108.4}
{"angle": "C5-C7-O8", "value_degrees": 105.3}
{"angle": "C5-C9-N10", "value_degrees": 116.1}